Computed geometry and vibrations (isolated molecules, Å, at the energy minimum)

N#CC/C=C/C=C/Oc1ccccc1, C12H11NO

25
C12H11NO
N -1.886 -1.234 4.851
C -2.748 -1.172 4.083
C -3.814 -1.086 3.087
C -3.325 -0.645 1.735
C -2.059 -0.325 1.444
C -1.614 0.095 0.132
C -0.337 0.415 -0.100
O 0.062 0.892 -1.311
C 1.380 0.707 -1.657
C 1.923 1.637 -2.537
C 3.239 1.492 -2.952
C 4.013 0.431 -2.489
C 3.455 -0.494 -1.616
C 2.132 -0.367 -1.199
H -4.293 -2.065 3.018
H -4.573 -0.397 3.462
H -4.087 -0.590 0.966
H -1.307 -0.381 2.225
H -2.331 0.159 -0.677
H 0.429 0.367 0.666
H 1.308 2.456 -2.879
H 3.664 2.215 -3.634
H 5.038 0.324 -2.810
H 4.042 -1.328 -1.261
H 1.691 -1.106 -0.546

Frequencies (harmonic, cm-1): 31, 34, 41, 95, 111, 151, 183, 243, 273, 281, 345, 361, 377, 420, 461, 497, 549, 603, 624, 688, 704, 769, 776, 836, 839, 869, 886, 912, 941, 964, 982, 1000, 1009, 1018, 1036, 1045, 1099, 1153, 1172, 1177, 1191, 1239, 1252, 1274, 1313, 1330, 1336, 1351, 1357, 1383, 1475, 1492, 1530, 1641, 1646, 1682, 1725, 2302, 3046, 3080, 3148, 3165, 3166, 3183, 3186, 3194, 3204, 3210, 3215
Zero-point energy: 124.2 kcal/mol
Entropy at 298.15 K (vibrations below 60 cm^-1 counted as 60): 478.8 J/(mol K)
Rotational constants (GHz): 2.011, 0.218, 0.202

N#CC/C=C/C=C\Oc1ccccc1, C12H11NO

25
C12H11NO
N 3.398 -2.621 1.620
C 3.765 -2.290 0.575
C 4.213 -1.861 -0.749
C 3.183 -1.062 -1.498
C 1.962 -0.758 -1.041
C 1.007 0.023 -1.803
C -0.235 0.295 -1.385
O -0.717 -0.229 -0.223
C -1.716 0.460 0.421
C -2.561 -0.295 1.228
C -3.570 0.338 1.937
C -3.743 1.717 1.839
C -2.889 2.459 1.035
C -1.865 1.838 0.324
H 5.128 -1.279 -0.624
H 4.489 -2.751 -1.317
H 3.491 -0.726 -2.481
H 1.651 -1.098 -0.060
H 1.297 0.406 -2.771
H -0.935 0.885 -1.961
H -2.410 -1.363 1.287
H -4.227 -0.247 2.565
H -4.532 2.207 2.392
H -3.006 3.531 0.964
H -1.179 2.422 -0.273

Frequencies (harmonic, cm-1): 25, 33, 40, 80, 121, 156, 181, 220, 261, 284, 356, 392, 420, 438, 483, 507, 555, 622, 663, 697, 704, 760, 768, 824, 840, 852, 894, 912, 940, 964, 982, 1001, 1011, 1017, 1041, 1046, 1058, 1099, 1167, 1172, 1188, 1239, 1245, 1276, 1302, 1325, 1334, 1354, 1363, 1436, 1474, 1492, 1530, 1640, 1646, 1674, 1720, 2302, 3046, 3080, 3160, 3174, 3178, 3187, 3194, 3198, 3205, 3210, 3216
Zero-point energy: 124.3 kcal/mol
Entropy at 298.15 K (vibrations below 60 cm^-1 counted as 60): 477.5 J/(mol K)
Rotational constants (GHz): 1.525, 0.271, 0.242

N#CC/C=C\C=C\Oc1ccccc1, C12H11NO

25
C12H11NO
N -5.295 -1.171 3.059
C -4.157 -1.085 3.244
C -2.716 -0.957 3.484
C -2.223 0.425 3.152
C -1.301 0.718 2.224
C -0.618 -0.213 1.350
C 0.290 0.212 0.465
O 0.991 -0.669 -0.298
C 1.512 -0.206 -1.485
C 0.907 0.802 -2.225
C 1.485 1.194 -3.430
C 2.641 0.580 -3.893
C 3.224 -0.441 -3.146
C 2.665 -0.836 -1.940
H -2.204 -1.721 2.905
H -2.539 -1.178 4.538
H -2.665 1.231 3.723
H -1.035 1.762 2.104
H -0.827 -1.273 1.396
H 0.552 1.257 0.343
H -0.012 1.256 -1.885
H 1.018 1.977 -4.010
H 3.082 0.887 -4.830
H 4.120 -0.929 -3.501
H 3.103 -1.622 -1.342

Frequencies (harmonic, cm-1): 17, 27, 41, 76, 127, 139, 177, 240, 264, 310, 353, 368, 420, 433, 484, 525, 559, 593, 624, 640, 704, 750, 770, 834, 839, 862, 912, 923, 942, 949, 982, 999, 1002, 1013, 1018, 1044, 1099, 1146, 1161, 1174, 1190, 1234, 1272, 1282, 1289, 1322, 1329, 1347, 1356, 1449, 1473, 1492, 1530, 1641, 1644, 1671, 1719, 2297, 3058, 3124, 3153, 3164, 3187, 3187, 3194, 3194, 3204, 3209, 3215
Zero-point energy: 124.3 kcal/mol
Entropy at 298.15 K (vibrations below 60 cm^-1 counted as 60): 478.4 J/(mol K)
Rotational constants (GHz): 2.285, 0.204, 0.201

N#CC/C=C/C=C/[SiH3], C6H9NSi

17
C6H9NSi
N 3.988 -0.713 0.527
C 3.238 -1.157 -0.232
C 2.272 -1.702 -1.183
C 0.890 -1.135 -1.015
C 0.532 -0.234 -0.094
C -0.824 0.277 0.027
C -1.206 1.181 0.947
Si -2.944 1.804 1.083
H 2.251 -2.787 -1.065
H 2.640 -1.508 -2.192
H 0.152 -1.512 -1.713
H 1.268 0.145 0.607
H -1.551 -0.115 -0.679
H -0.444 1.544 1.633
H -3.757 1.150 0.038
H -2.995 3.268 0.900
H -3.510 1.493 2.411

Frequencies (harmonic, cm-1): 73, 75, 82, 141, 144, 222, 264, 288, 357, 386, 437, 630, 638, 686, 767, 808, 861, 887, 948, 955, 966, 975, 982, 1034, 1042, 1152, 1213, 1240, 1310, 1328, 1341, 1370, 1472, 1628, 1704, 2248, 2250, 2254, 2303, 3048, 3084, 3122, 3132, 3157, 3164
Zero-point energy: 80.3 kcal/mol
Entropy at 298.15 K (vibrations below 60 cm^-1 counted as 60): 412.2 J/(mol K)
Rotational constants (GHz): 5.456, 0.529, 0.487